Bonds broken and formed, calculated (gas phase, 298.15 K, bond dissociation enthalpies in kJ/mol, from a machine-learned potential, ±2 kJ/mol):

CCc1coc(Cl)n1 + O → CCO + Clc1ncco1: ΔH 69.7 kJ/mol
  broken: C-C in CCc1coc(Cl)n1 466.0, O-H in O 496.4
  formed: C-O in CCO 392.7, C-H in Clc1ncco1 500.0